Conformers, computed (isolated molecules, atoms numbered as in the SMILES, hydrogens last, ±0.004 eV)

C[C@@H](CCO)c1c(/C=N/O)ccnc1[Si](C)(C)CC(F)F:

conformer  shape                                                                                                                      relative energy (eV)
1          C1-C2-C3-C4 -81°; C2-C3-C4-O5 -64°; C3-C4-O5-H30 -179°; C1-C2-C6-C7 -78°; C6-C7-C8-N9 -154°                                0.000
2          C1-C2-C3-C4 -107°; C2-C3-C4-O5 55°; C3-C4-O5-H30 180°; C1-C2-C6-C7 -75°; C6-C7-C8-N9 -168°                                 0.005
3          C1-C2-C3-C4 -60°; C2-C3-C4-O5 -176°; C3-C4-O5-H30 56°; C1-C2-C6-C7 -52°; C6-C7-C8-N9 152°                                  0.065
4          C1-C2-C3-C4 -63°; C2-C3-C4-O5 -172°; C3-C4-O5-H30 -65°; C1-C2-C6-C7 -63°; C6-C7-C8-N9 168°                                 0.088
5          C1-C2-C3-C4 66°; C2-C3-C4-O5 79°; C3-C4-O5-H30 -109°; C1-C2-C6-C7 -38°; C6-C7-C8-N9 -104°; hydrogen bond O5-H···N9 2.04 Å  0.125

C[C@@H](CCO)c1c[nH]c(C#Cc2cncnn2)n1:

conformer  shape                                                                                                    relative energy (eV)
1          C1-C2-C3-C4 174°; C2-C3-C4-O5 51°; C3-C4-O5-H27 -80°; C1-C2-C6-C7 -20°; hydrogen bond O5-H···N18 2.07 Å  0.000
2          C1-C2-C3-C4 -159°; C2-C3-C4-O5 -80°; C3-C4-O5-H27 59°; C1-C2-C6-C7 -4°; hydrogen bond O5-H···N18 1.90 Å  0.049
3          C1-C2-C3-C4 -162°; C2-C3-C4-O5 -79°; C3-C4-O5-H27 63°; C1-C2-C6-C7 -9°; hydrogen bond O5-H···N18 1.92 Å  0.050
4          C1-C2-C3-C4 51°; C2-C3-C4-O5 75°; C3-C4-O5-H27 -57°; C1-C2-C6-C7 116°; hydrogen bond O5-H···N18 1.91 Å   0.069
5          C1-C2-C3-C4 86°; C2-C3-C4-O5 -55°; C3-C4-O5-H27 79°; C1-C2-C6-C7 124°; hydrogen bond O5-H···N18 2.03 Å   0.079

C[C@@H](CCO)c1ccc(C(F)(F)F)c(S(C)(=O)=O)c1:

conformer  shape                                                                                         relative energy (eV)
1          C1-C2-C3-C4 -177°; C2-C3-C4-O5 57°; C3-C4-O5-H28 -166°; C1-C2-C6-C7 -32°; C8-C9-C10-F11 18°   0.000
2          C1-C2-C3-C4 -177°; C2-C3-C4-O5 57°; C3-C4-O5-H28 177°; C1-C2-C6-C7 123°; C8-C9-C10-F11 135°   0.020
3          C1-C2-C3-C4 -176°; C2-C3-C4-O5 57°; C3-C4-O5-H28 69°; C1-C2-C6-C7 124°; C8-C9-C10-F11 134°    0.038
4          C1-C2-C3-C4 -176°; C2-C3-C4-O5 179°; C3-C4-O5-H28 178°; C1-C2-C6-C7 -66°; C8-C9-C10-F11 103°  0.084
5          C1-C2-C3-C4 -67°; C2-C3-C4-O5 -59°; C3-C4-O5-H28 -69°; C1-C2-C6-C7 118°; C8-C9-C10-F11 134°   0.085

C[C@@H](CCO)c1nnc(C[C@@](CO)(OC(F)(F)F)S(N)(=O)=O)o1:

conformer  shape                                                                                                                                                                                          relative energy (eV)
1          C1-C2-C3-C4 176°; C2-C3-C4-O5 48°; C3-C4-O5-H32 82°; C1-C2-C6-N7 -4°; N8-C9-C10-C11 112°; hydrogen bond O13-H···O5 2.04 Å                                                                      0.000
2          C1-C2-C3-C4 -158°; C2-C3-C4-O5 -53°; C3-C4-O5-H32 -42°; C1-C2-C6-N7 -113°; N8-C9-C10-C11 101°; hydrogen bond O5-H···N7 2.21 Å; hydrogen bond O13-H···O21 2.02 Å                                0.042
3          C1-C2-C3-C4 -178°; C2-C3-C4-O5 177°; C3-C4-O5-H32 79°; C1-C2-C6-N7 116°; N8-C9-C10-C11 87°; hydrogen bond O13-H···N8 2.08 Å                                                                    0.067
4          C1-C2-C3-C4 48°; C2-C3-C4-O5 73°; C3-C4-O5-H32 -57°; C1-C2-C6-N7 -54°; N8-C9-C10-C11 -106°; hydrogen bond O5-H···N7 2.02 Å; hydrogen bond O13-H···O22 1.97 Å; hydrogen bond N20-H···N8 2.18 Å  0.089
5          C1-C2-C3-C4 56°; C2-C3-C4-O5 70°; C3-C4-O5-H32 -85°; C1-C2-C6-N7 141°; N8-C9-C10-C11 57°; hydrogen bond N20-H···O13 2.10 Å                                                                     0.145